# Computed isomers (gas phase, 298.15 K)

## C6H10O (±0.7 kJ/mol)

isomer: relative enthalpy (kJ/mol)
CCC/C=C\C=O: 11
CCC/C=C/C=O: 0

## C10H13NO (±0.9 kJ/mol)

C=C(C)/C=C\OCC(=C)CC#N: 9
C=C(C)/C=C/OCC(=C)CC#N: 0

## C6H14OSi (±0.8 kJ/mol)

C[Si](C)(C)[C@@H]1C[C@H]1O: 2
C[Si](C)(C)[C@@H]1C[C@@H]1O: 0

## C7H14O3S (±0.9 kJ/mol)

CS(=O)(=O)[C@@H]1CCC[C@H](O)C1: 4
CS(=O)(=O)[C@@H]1CCC[C@@H](O)C1: 0

## C9H14O2S2 (±2 kJ/mol)

C=CC/C=C/S[C@@H](C=C)S(C)(=O)=O: 176
C=C[C@@H](CC(C)=O)S/C=C/[S@](C)=O: 153
CC(C)(C)c1cscc1S(C)(=O)=O: 0

## C8H12OS (±0.8 kJ/mol)

CS/C=C\C=C/CC(C)=O: 4
CS/C=C/C=C\CC(C)=O: 4
CS/C=C/C=C/CC(C)=O: 1
CS/C=C\C=C\CC(C)=O: 0

## C8H11ClO2 (±0.9 kJ/mol)

C=C(C)[C@@H](O)/C=C\C(=O)CCl: 6
C=C(C)[C@@H](O)/C=C/C(=O)CCl: 0

## C12H24N2O2 (±1.1 kJ/mol)

CN[C@@H]1NC[C@@H]2CCC[C@@H]2[C@H](OC)[C@@H]1CO: 9
CN[C@@H]1NC[C@H]2CCC[C@@H]2[C@@H](OC)[C@H]1CO: 4
CN[C@@H]1NC[C@H]2CCC[C@@H]2[C@H](OC)[C@@H]1CO: 1
CN[C@@H]1NC[C@@H]2CCC[C@@H]2[C@H](OC)[C@H]1CO: 0